Enthalpies of isomers of C13H22N3O4PS (computed, gas phase, 298.15 K, ±0.014 eV)

isomer	ΔH relative to the lowest isomer listed (eV)
C[C@@H]1CC[C@H](OCO[C@@](c2cnsc2)([N+](=O)[O-])P(C)C)NC1	0.000
C[C@@H]1CC[C@H](OCO[C@](c2cnsc2)([N+](=O)[O-])P(C)C)NC1	0.151
C[C@@H]1CC[C@@H](OCO[C@@](c2cnsc2)([N+](=O)[O-])P(C)C)NC1	0.203
C[C@@H]1CC[C@@H](OCO[C@](c2cnsc2)([N+](=O)[O-])P(C)C)NC1	0.219